Geometry, calculated (isolated molecules, Å, at the energy minimum):

CN(C)/C=C\C=C/c1ccc([N+](=O)[O-])cc1, C12H14N2O2:

Rotational constants (GHz): 1.611, 0.175, 0.162

30
CN(C)/C=C\C=C/c1ccc([N+](=O)[O-])cc1 C12H14N2O2
C -0.234 -1.007 -2.352
C -0.946 1.195 0.630
C -1.002 0.686 -0.621
H -0.266 0.571 5.162
H -1.796 -1.554 -4.791
H -2.053 0.970 -3.533
H -0.190 -2.258 -4.551
C -0.619 0.882 3.057
H -1.603 2.027 0.857
C -0.127 0.731 1.752
C -0.976 0.901 -3.720
N 2.149 -0.531 5.103
H -1.669 1.197 -1.300
H 1.576 0.111 0.595
H 0.036 -1.181 -0.330
C -0.360 -0.522 -1.090
H -0.456 1.568 -3.037
H 0.174 -2.007 -2.443
C 1.154 0.185 1.586
H -0.390 -0.860 -5.614
O 3.253 -1.012 4.890
H 2.891 -0.643 2.559
C 1.364 -0.090 3.948
N -0.465 -0.440 -3.576
H -0.788 1.234 -4.740
O 1.654 -0.395 6.213
C 0.112 0.469 4.158
C -0.730 -1.324 -4.690
H -1.596 1.323 3.202
C 1.902 -0.228 2.677

CN(C)/C=C\C=C\c1ccc([N+](=O)[O-])cc1, C12H14N2O2:

Rotational constants (GHz): 1.721, 0.162, 0.149

30
CN(C)/C=C\C=C\c1ccc([N+](=O)[O-])cc1 C12H14N2O2
H 2.227 2.941 -2.220
C 0.148 -4.125 1.276
C 1.446 2.538 -1.580
C -1.352 -0.256 0.413
N 0.397 3.522 -1.464
C -1.129 -3.774 1.684
H 1.892 2.280 -0.612
H 1.393 5.095 -0.447
H 0.365 0.653 -0.361
H -1.733 -4.488 2.221
C -0.794 3.227 -0.854
O -0.076 -6.213 2.219
C -1.595 -2.505 1.381
H -2.322 2.149 -0.010
C 0.481 -1.977 0.287
H 1.056 1.636 -2.044
H -1.460 4.081 -0.835
C -1.290 2.074 -0.333
N 0.652 -5.462 1.585
H 1.514 5.112 -2.215
C -0.804 -1.578 0.687
H -2.590 -2.217 1.691
H 1.947 -3.556 0.272
H -0.002 5.566 -1.431
O 1.774 -5.753 1.191
C -0.679 0.787 -0.120
H 1.113 -1.297 -0.265
C 0.852 4.895 -1.378
H -2.393 -0.114 0.684
C 0.962 -3.242 0.577

CN(C)/C=C/C=C/c1ccccc1, C12H15N:

Rotational constants (GHz): 3.138, 0.239, 0.223

28
CN(C)/C=C/C=C/c1ccccc1 C12H15N
H 1.229 -0.143 2.581
C 0.560 -0.930 2.902
H 1.363 -0.959 4.884
H -1.788 -3.748 4.098
C -0.369 -1.471 2.002
C -1.206 -2.493 2.462
H 1.176 3.420 -4.446
C 0.172 -0.011 0.031
H -0.264 0.189 -4.054
H -1.234 -1.556 0.022
C -0.503 -1.018 0.618
C 0.686 1.416 -1.880
C -0.353 1.273 -4.048
H -0.140 -2.766 5.668
C -1.128 -2.958 3.769
N 0.657 1.844 -3.189
H 0.034 3.874 -3.167
C -0.205 -2.409 4.650
H -1.369 1.536 -3.725
H -0.202 1.638 -5.061
H -1.927 -2.926 1.780
C -0.020 0.399 -1.339
H -0.747 -0.146 -1.927
H 0.905 0.549 0.603
H 1.737 3.574 -2.779
C 0.639 -1.392 4.207
C 0.907 3.254 -3.404
H 1.390 1.959 -1.259

CN(C)/C=C\C=C/c1ccccc1, C12H15N:

Rotational constants (GHz): 2.459, 0.303, 0.281

28
CN(C)/C=C\C=C/c1ccccc1 C12H15N
C -3.249 1.476 0.183
H -1.413 1.536 -1.765
C 0.206 0.623 -0.830
N 3.091 -0.776 -0.540
H 0.824 0.972 -1.643
H 4.858 0.296 -0.061
H 4.521 -1.131 0.932
H -3.289 -1.863 2.102
C -4.299 1.189 1.045
H 0.285 -0.086 1.204
C -2.223 -0.628 0.716
H 3.011 0.663 -2.101
C -1.106 0.932 -0.919
H 1.941 -0.745 -2.272
C -2.184 0.583 0.015
H 3.682 -0.921 -2.512
C 0.859 -0.027 0.289
C 4.461 -0.727 -0.075
H 2.412 -0.869 1.382
C 2.917 -0.416 -1.926
H -5.131 -0.239 2.419
H 5.090 -1.329 -0.729
C -3.275 -0.919 1.575
C 2.113 -0.531 0.397
H -3.244 2.409 -0.367
C -4.313 -0.010 1.751
H -5.106 1.898 1.165
H -1.438 -1.356 0.563